## Isomers (calculated, isolated molecules, 298.15 K)

### C16H16O (±3 kJ/mol)

isomer	relative enthalpy (kJ/mol)
CC(=O)c1ccc2cc3c(cc2c1)CCCC3	0.0
CC(=O)Cc1ccc(-c2ccc(C)cc2)cc1	42.5
CC(=O)CCc1cccc(-c2ccccc2)c1	47.0
CCc1cccc(C(=O)Cc2ccccc2)c1	57.3
O=C(CCc1ccccc1)Cc1ccccc1	60.7
C=C(C)c1ccc(-c2ccc(OC)cc2)cc1	140.2
C=C(C)c1cccc(COc2ccccc2)c1	149.6
Cc1ccc(CO/C=C\c2ccccc2)cc1	150.4
COc1cccc(/C=C/Cc2ccccc2)c1	156.0
C1=C[C@H](c2ccccc2)[C@@H](c2ccco2)CC1	156.8
Cc1ccc([C@H]2O[C@H]2Cc2ccccc2)cc1	159.4
C(=C\c1ccco1)/c1cccc(C2CCC2)c1	235.1

### C14H13NO2 (±1.1 kJ/mol)

isomer	relative enthalpy (kJ/mol)
N#Cc1ccc(/C(=C/CC(=O)O)C2CC2)cc1	0.0
N#Cc1ccc(/C(=C\CC(=O)O)C2CC2)cc1	0.4